Distorted molecules, computed positions (Å) and forces (kcal/mol/Å, ±0.2). Atoms in the order of the SMILES, hydrogens last

CC/C(=C/c1ccc(F)cc1)C1CC1

Energy above the relaxed shape: 11.4 kcal/mol

C1: at (-1.573, -1.394, -2.967); force (-34.3, 6.4, -1.1)
C2: at (-1.907, -1.367, -1.507); force (12.1, 4.2, 46.1)
C3: at (-0.815, -0.678, -0.648); force (-12.0, -29.6, -44.3)
C4: at (-1.114, 0.423, 0.006); force (3.9, 35.7, 24.0)
C5: at (-0.195, 1.296, 0.757); force (-5.6, 16.3, 33.0)
C6: at (-0.647, 1.910, 1.977); force (14.0, -18.5, -36.8)
C7: at (0.176, 2.722, 2.722); force (17.4, -3.5, -16.8)
C8: at (1.463, 2.979, 2.264); force (-11.6, -39.8, -42.7)
F9: at (2.242, 3.738, 2.978); force (25.5, 26.8, 23.5)
C10: at (1.971, 2.407, 1.074); force (-21.2, 18.6, 26.4)
C11: at (1.101, 1.590, 0.344); force (4.7, 15.1, 26.5)
C12: at (0.532, -1.305, -0.736); force (-2.9, 17.2, -13.1)
C13: at (1.322, -1.537, 0.497); force (31.5, 0.8, -0.5)
C14: at (0.675, -2.685, -0.202); force (80.3, -4.3, -46.6)
H15: at (-1.495, -0.406, -3.375); force (3.8, 13.8, -3.3)
H16: at (-2.357, -1.894, -3.521); force (-4.3, -3.9, -3.0)
H17: at (-0.687, -1.916, -3.143); force (34.8, -18.0, -6.8)
H18: at (-1.997, -2.377, -1.091); force (-0.7, -1.8, -8.3)
H19: at (-2.857, -0.881, -1.276); force (0.6, 2.0, -7.3)
H20: at (-2.130, 0.788, 0.034); force (-6.7, -4.2, -3.5)
H21: at (-1.639, 1.700, 2.305); force (-12.8, -2.0, 5.6)
H22: at (-0.114, 3.140, 3.646); force (-9.6, 9.6, 18.5)
H23: at (2.979, 2.690, 0.762); force (-9.4, -7.7, -0.8)
H24: at (1.472, 1.190, -0.539); force (9.8, -17.0, -34.6)
H25: at (1.117, -1.064, -1.632); force (-7.6, -4.2, 6.9)
H26: at (0.893, -1.225, 1.411); force (-8.7, 6.7, 17.3)
H27: at (2.420, -1.411, 0.459); force (-18.5, -5.0, -1.4)
H28: at (1.357, -3.371, -0.761); force (-17.5, 14.5, 12.9)
H29: at (-0.122, -3.138, 0.222); force (-55.0, -28.2, 30.2)

CC(=O)O[C@@H](N)C(=O)NCOC(F)(F)F

Energy above the relaxed shape: 5.8 kcal/mol

C1: at (2.528, -2.747, 2.018); force (37.9, -45.1, 15.2)
C2: at (1.248, -2.031, 1.903); force (20.0, 17.6, -23.1)
O3: at (0.161, -2.515, 1.961); force (-15.0, 2.9, 5.1)
O4: at (1.531, -0.717, 1.608); force (-23.1, -1.9, 7.2)
C5: at (0.383, 0.078, 1.216); force (0.7, -23.6, 11.4)
N6: at (0.467, 1.413, 1.689); force (1.7, 4.8, 8.8)
C7: at (0.319, -0.038, -0.320); force (-24.0, 42.2, 33.4)
O8: at (0.750, -0.966, -0.924); force (11.1, -24.0, -18.8)
N9: at (-0.329, 1.047, -0.858); force (3.3, -14.4, -33.2)
C10: at (-0.656, 1.049, -2.250); force (-2.5, -1.4, 3.4)
O11: at (-1.993, 0.534, -2.508); force (2.2, 9.1, -0.5)
C12: at (-2.957, 1.467, -2.459); force (-1.0, -2.6, -16.0)
F13: at (-4.125, 0.905, -2.594); force (-15.3, -18.9, 0.4)
F14: at (-2.881, 2.374, -3.451); force (12.7, 2.2, 2.9)
F15: at (-2.967, 2.137, -1.319); force (6.5, 13.1, 15.2)
H16: at (3.251, -2.209, 2.665); force (-11.6, -4.3, -10.3)
H17: at (3.037, -2.919, 1.031); force (-17.6, 10.1, 18.4)
H18: at (2.355, -3.765, 2.470); force (2.3, 25.4, -11.1)
H19: at (-0.523, -0.390, 1.669); force (13.6, 4.8, -13.2)
H20: at (0.323, 1.430, 2.700); force (2.8, 2.0, -11.2)
H21: at (1.368, 1.830, 1.482); force (-2.8, -1.7, 1.2)
H22: at (-0.667, 1.778, -0.276); force (-1.6, 5.1, 12.3)
H23: at (-0.587, 2.058, -2.671); force (1.5, -6.7, 2.1)
H24: at (-0.002, 0.339, -2.752); force (-1.7, 5.3, 0.4)

NC[C@@H](O)/C=C/C(N)=O

Energy above the relaxed shape: 32.8 kcal/mol

N1: at (-0.492, -0.522, 2.328); force (-2.1, -2.6, -4.9)
C2: at (0.477, -1.446, 1.742); force (-11.1, -3.7, -1.2)
C3: at (0.221, -1.506, 0.235); force (59.7, -15.4, -31.5)
O4: at (-0.991, -1.947, -0.213); force (-111.6, 67.3, 118.6)
C5: at (0.649, -0.221, -0.412); force (2.6, 3.2, 3.7)
C6: at (-0.158, 0.577, -1.108); force (-0.5, 0.0, 0.1)
C7: at (0.362, 1.844, -1.688); force (0.0, -0.8, 0.3)
N8: at (-0.537, 2.517, -2.460); force (0.3, 0.4, 0.2)
O9: at (1.485, 2.267, -1.481); force (-0.3, 0.2, -0.4)
H10: at (-0.231, 0.437, 2.142); force (-0.7, 0.1, -0.8)
H11: at (-0.544, -0.635, 3.330); force (-2.2, -0.6, -0.1)
H12: at (1.522, -1.180, 1.930); force (-1.2, 0.1, -2.5)
H13: at (0.295, -2.436, 2.158); force (0.1, 0.0, 0.7)
H14: at (0.817, -2.319, -0.185); force (27.2, 5.9, 6.2)
H15: at (-1.610, -1.364, 0.712); force (40.2, -55.3, -88.2)
H16: at (1.684, 0.080, -0.288); force (-0.2, 1.1, 0.8)
H17: at (-1.192, 0.300, -1.269); force (0.2, -0.1, -0.8)
H18: at (-0.214, 3.328, -2.954); force (0.0, 0.2, -0.1)
H19: at (-1.400, 2.091, -2.736); force (-0.3, -0.2, -0.2)